Conformers, calculated (isolated molecules, atoms numbered as in the SMILES, hydrogens last, machine-learned potential, ±0.004 eV):

Cc1ccc(/C=C/[C@@H]2C[C@@H]2c2ccco2)cc1

conformer	shape	ΔE (eV)
1	C4-C5-C6-C7 8°; C6-C7-C8-C9 -144°; C9-C10-C11-C12 22°	0.000
2	C4-C5-C6-C7 16°; C6-C7-C8-C9 -144°; C9-C10-C11-C12 22°	0.001
3	C4-C5-C6-C7 -7°; C6-C7-C8-C9 -147°; C9-C10-C11-C12 21°	0.006
4	C4-C5-C6-C7 160°; C6-C7-C8-C9 -14°; C9-C10-C11-C12 24°	0.049
5	C4-C5-C6-C7 -5°; C6-C7-C8-C9 111°; C9-C10-C11-C12 9°	0.085

Cl/C=C/[C@@H]1C[C@@H]1[C@@H]1CO1

conformer	shape	ΔE (eV)
1	C2-C3-C4-C5 -148°; C5-C6-C7-C8 54°	0.000
2	C2-C3-C4-C5 -12°; C5-C6-C7-C8 62°	0.085
3	C2-C3-C4-C5 -26°; C5-C6-C7-C8 168°	0.091
4	C2-C3-C4-C5 116°; C5-C6-C7-C8 172°	0.134
5	C2-C3-C4-C5 -37°; C5-C6-C7-C8 -48°	0.179

18
Cl/C=C/[C@@H]1C[C@@H]1[C@@H]1CO1 conformer 1, 0.000 eV
Cl 2.453 -3.433 0.558
C 1.194 -2.648 -0.327
C 0.923 -1.352 -0.196
C -0.149 -0.701 -0.969
C 0.001 0.746 -1.381
C -1.006 0.377 -0.340
C -0.797 0.780 1.079
C -0.549 2.175 1.442
O 0.515 1.220 1.438
H 0.659 -3.309 -0.992
H 1.500 -0.746 0.491
H -0.659 -1.346 -1.672
H 0.891 1.249 -1.032
H -0.351 1.030 -2.361
H -2.046 0.371 -0.639
H -1.252 0.138 1.825
H -0.831 2.535 2.423
H -0.495 2.914 0.652

18
Cl/C=C/[C@@H]1C[C@@H]1[C@@H]1CO1 conformer 2, 0.085 eV
Cl -1.932 1.914 -2.789
C -1.079 0.646 -1.985
C 0.220 0.726 -1.720
C 0.998 -0.313 -1.008
C 0.363 -1.459 -0.272
C 1.025 -0.361 0.507
C 0.178 0.573 1.303
C -0.646 0.076 2.406
O -1.238 0.454 1.161
H -1.704 -0.189 -1.715
H 0.760 1.613 -2.029
H 1.951 -0.534 -1.472
H -0.715 -1.486 -0.218
H 0.853 -2.418 -0.324
H 1.985 -0.576 0.958
H 0.518 1.602 1.353
H -0.653 -0.989 2.604
H -0.883 0.724 3.239

18
Cl/C=C/[C@@H]1C[C@@H]1[C@@H]1CO1 conformer 3, 0.091 eV
Cl 2.624 -1.716 2.491
C 1.123 -0.978 2.064
C 1.057 0.166 1.389
C -0.216 0.817 1.004
C -1.486 0.040 0.821
C -0.802 0.631 -0.381
C -0.142 -0.277 -1.348
C 0.304 0.196 -2.657
O -0.892 -0.581 -2.530
H 0.258 -1.532 2.394
H 1.979 0.663 1.112
H -0.330 1.820 1.395
H -1.438 -1.035 0.920
H -2.409 0.487 1.156
H -1.261 1.502 -0.829
H 0.365 -1.135 -0.920
H 1.122 -0.303 -3.159
H 0.144 1.234 -2.921

18
Cl/C=C/[C@@H]1C[C@@H]1[C@@H]1CO1 conformer 4, 0.134 eV
Cl -3.402 -1.688 0.444
C -1.744 -1.291 0.172
C -0.853 -1.221 1.156
C 0.581 -0.909 0.933
C 1.191 0.342 1.506
C 1.056 0.193 0.015
C 0.107 1.077 -0.708
C 0.061 1.111 -2.169
O 0.708 2.154 -1.433
H -1.508 -1.101 -0.864
H -1.170 -1.438 2.170
H 1.227 -1.778 0.961
H 0.515 1.041 1.979
H 2.173 0.280 1.947
H 1.962 -0.010 -0.540
H -0.787 1.362 -0.166
H -0.850 1.405 -2.675
H 0.732 0.470 -2.728

Cl/C=C/[C@@H]1C[C@@H]1[C@H]1CO1

conformer	shape	ΔE (eV)
1	C2-C3-C4-C5 -150°; C5-C6-C7-C8 -111°	0.000
2	C2-C3-C4-C5 -28°; C5-C6-C7-C8 125°	0.017
3	C2-C3-C4-C5 115°; C5-C6-C7-C8 128°	0.020
4	C2-C3-C4-C5 -26°; C5-C6-C7-C8 -1°	0.058
5	C2-C3-C4-C5 -12°; C5-C6-C7-C8 -105°	0.105

18
Cl/C=C/[C@@H]1C[C@@H]1[C@H]1CO1 conformer 1, 0.000 eV
Cl 1.745 -1.358 -3.292
C 0.912 -1.653 -1.807
C 0.169 -0.725 -1.210
C -0.543 -0.996 0.052
C -1.834 -0.275 0.360
C -0.619 -0.005 1.195
C 0.013 1.345 1.184
C 1.322 1.621 0.594
O 0.113 2.018 -0.070
H 1.056 -2.652 -1.423
H 0.073 0.258 -1.649
H -0.496 -2.029 0.374
H -2.651 -0.838 0.784
H -2.112 0.504 -0.336
H -0.609 -0.460 2.177
H -0.316 1.992 1.990
H 1.856 0.813 0.109
H 1.921 2.441 0.968

18
Cl/C=C/[C@@H]1C[C@@H]1[C@H]1CO1 conformer 2, 0.017 eV
Cl -0.272 0.192 4.035
C -0.884 0.195 2.421
C -0.411 1.002 1.477
C -0.911 1.003 0.083
C -1.499 -0.226 -0.547
C -0.151 0.268 -1.000
C 1.053 -0.519 -0.645
C 1.982 -0.989 -1.670
O 2.312 0.133 -0.846
H -1.680 -0.516 2.260
H 0.382 1.697 1.724
H -1.332 1.947 -0.239
H -1.509 -1.134 0.039
H -2.337 -0.109 -1.215
H -0.096 0.761 -1.961
H 0.995 -1.078 0.283
H 2.576 -1.877 -1.493
H 1.783 -0.749 -2.707

18
Cl/C=C/[C@@H]1C[C@@H]1[C@H]1CO1 conformer 3, 0.020 eV
Cl -3.483 -1.002 1.462
C -2.125 -0.175 0.787
C -1.876 -0.177 -0.519
C -0.729 0.538 -1.133
C 0.373 -0.235 -1.806
C 0.659 0.529 -0.540
C 0.961 -0.238 0.692
C 2.149 0.048 1.493
O 0.856 0.482 1.928
H -1.508 0.321 1.522
H -2.555 -0.698 -1.183
H -0.997 1.464 -1.627
H 0.775 0.134 -2.736
H 0.332 -1.312 -1.717
H 1.214 1.451 -0.636
H 0.550 -1.241 0.739
H 2.812 0.845 1.179
H 2.594 -0.733 2.096

18
Cl/C=C/[C@@H]1C[C@@H]1[C@H]1CO1 conformer 4, 0.058 eV
Cl -1.846 -2.003 -2.558
C -1.626 -0.859 -1.283
C -1.143 -1.201 -0.093
C -0.932 -0.242 1.016
C -0.693 1.219 0.766
C 0.437 0.365 1.257
C 1.586 -0.003 0.390
C 1.726 0.401 -1.007
O 2.484 1.050 0.014
H -1.916 0.146 -1.550
H -0.898 -2.240 0.091
H -1.476 -0.488 1.918
H -1.122 1.926 1.459
H -0.658 1.560 -0.257
H 0.706 0.487 2.298
H 2.104 -0.908 0.688
H 2.300 -0.225 -1.679
H 0.967 1.014 -1.471

Cl/C=C/[C@@H]1C[C@H]1[C@@H]1CO1

conformer	shape	ΔE (eV)
1	C2-C3-C4-C5 -23°; C5-C6-C7-C8 115°	0.000
2	C2-C3-C4-C5 -25°; C5-C6-C7-C8 -125°	0.033
3	C2-C3-C4-C5 101°; C5-C6-C7-C8 -122°	0.040
4	C2-C3-C4-C5 148°; C5-C6-C7-C8 116°	0.082

18
Cl/C=C/[C@@H]1C[C@H]1[C@@H]1CO1 conformer 1, 0.000 eV
Cl 1.759 2.869 2.957
C 0.758 1.628 2.292
C 0.505 1.538 0.990
C -0.325 0.472 0.387
C -0.532 -0.855 1.060
C 0.342 -0.762 -0.160
C -0.132 -1.353 -1.442
C -0.409 -0.530 -2.617
O -1.476 -1.044 -1.811
H 0.364 0.949 3.031
H 0.929 2.279 0.323
H -1.165 0.815 -0.203
H -1.501 -1.313 0.932
H -0.051 -1.040 2.008
H 1.408 -0.842 0.010
H 0.132 -2.393 -1.605
H -0.265 0.541 -2.545
H -0.341 -0.959 -3.608

18
Cl/C=C/[C@@H]1C[C@H]1[C@@H]1CO1 conformer 2, 0.033 eV
Cl -1.746 2.916 3.073
C -1.481 2.104 1.572
C -0.273 1.728 1.165
C -0.030 1.010 -0.106
C -1.094 0.181 -0.763
C 0.075 -0.496 -0.100
C 1.102 -1.143 -0.948
C 1.470 -2.547 -0.779
O 2.327 -1.503 -0.305
H -2.384 1.941 1.005
H 0.587 1.947 1.786
H 0.664 1.502 -0.777
H -2.055 0.095 -0.280
H -1.126 0.178 -1.842
H -0.114 -0.981 0.849
H 1.239 -0.698 -1.930
H 1.855 -3.109 -1.619
H 0.985 -3.124 -0.001

18
Cl/C=C/[C@@H]1C[C@H]1[C@@H]1CO1 conformer 3, 0.040 eV
Cl 4.243 -1.025 -0.435
C 2.549 -0.766 -0.229
C 1.720 -0.606 -1.255
C 0.268 -0.367 -1.089
C -0.282 1.030 -1.222
C -0.275 0.343 0.118
C -1.558 -0.114 0.699
C -2.022 0.352 2.003
O -1.465 -0.959 1.849
H 2.235 -0.754 0.804
H 2.111 -0.655 -2.264
H -0.369 -1.146 -1.492
H 0.426 1.831 -1.369
H -1.232 1.153 -1.722
H 0.445 0.701 0.841
H -2.306 -0.437 -0.021
H -3.082 0.374 2.223
H -1.405 1.044 2.561

18
Cl/C=C/[C@@H]1C[C@H]1[C@@H]1CO1 conformer 4, 0.082 eV
Cl -1.588 -4.017 -0.158
C -0.875 -2.456 -0.344
C -0.095 -1.905 0.581
C 0.530 -0.569 0.396
C 0.766 0.315 1.589
C -0.292 0.678 0.588
C -0.076 1.847 -0.308
C 0.042 1.699 -1.757
O 1.200 1.921 -0.944
H -1.126 -1.976 -1.279
H 0.106 -2.453 1.495
H 1.287 -0.497 -0.374
H 0.441 -0.050 2.553
H 1.668 0.908 1.590
H -1.319 0.529 0.893
H -0.424 2.801 0.074
H -0.219 2.521 -2.411
H -0.025 0.705 -2.183

Cl/C=C/[C@@H]1C[C@H]1[C@H]1CO1

conformer	shape	ΔE (eV)
1	C2-C3-C4-C5 -21°; C5-C6-C7-C8 -45°	0.000
2	C2-C3-C4-C5 95°; C5-C6-C7-C8 -47°	0.012
3	C2-C3-C4-C5 -23°; C5-C6-C7-C8 -169°	0.046
4	C2-C3-C4-C5 94°; C5-C6-C7-C8 -167°	0.055
5	C2-C3-C4-C5 -26°; C5-C6-C7-C8 60°	0.070

18
Cl/C=C/[C@@H]1C[C@H]1[C@H]1CO1 conformer 1, 0.000 eV
Cl 0.242 -4.390 1.498
C -0.067 -2.697 1.353
C 0.792 -1.862 0.776
C 0.544 -0.413 0.616
C -0.838 0.174 0.659
C -0.102 0.110 -0.647
C 0.430 1.356 -1.263
C -0.362 2.582 -1.334
O 0.680 2.436 -0.362
H -1.011 -2.393 1.775
H 1.729 -2.253 0.398
H 1.321 0.232 1.005
H -1.680 -0.489 0.784
H -0.931 1.144 1.125
H -0.434 -0.642 -1.351
H 1.213 1.218 -2.001
H -1.365 2.575 -0.923
H -0.162 3.311 -2.107

18
Cl/C=C/[C@@H]1C[C@H]1[C@H]1CO1 conformer 2, 0.012 eV
Cl 3.589 -0.792 -2.672
C 2.327 -0.334 -1.584
C 1.657 -1.218 -0.853
C 0.556 -0.857 0.067
C -0.878 -0.927 -0.407
C -0.246 0.400 -0.106
C -0.659 1.158 1.108
C -2.065 1.342 1.459
O -1.252 0.388 2.154
H 2.148 0.730 -1.559
H 1.920 -2.267 -0.928
H 0.692 -1.172 1.094
H -1.042 -1.170 -1.446
H -1.605 -1.302 0.297
H -0.006 1.024 -0.957
H 0.052 1.895 1.465
H -2.367 2.196 2.050
H -2.820 0.906 0.817

18
Cl/C=C/[C@@H]1C[C@H]1[C@H]1CO1 conformer 3, 0.046 eV
Cl -2.391 -1.696 3.438
C -1.338 -0.633 2.575
C -0.499 -1.064 1.639
C 0.389 -0.171 0.863
C 0.095 1.289 0.686
C -0.073 0.352 -0.478
C 0.899 0.401 -1.595
C 0.662 -0.304 -2.852
O 0.491 1.115 -2.764
H -1.431 0.400 2.872
H -0.460 -2.123 1.417
H 1.438 -0.437 0.903
H 0.935 1.967 0.662
H -0.803 1.692 1.129
H -1.089 0.114 -0.762
H 1.929 0.591 -1.305
H -0.256 -0.865 -2.971
H 1.500 -0.627 -3.457

18
Cl/C=C/[C@@H]1C[C@H]1[C@H]1CO1 conformer 4, 0.055 eV
Cl -2.344 0.948 3.507
C -1.362 0.616 2.126
C -1.830 0.690 0.884
C -1.021 0.389 -0.319
C -1.046 -0.995 -0.919
C 0.203 -0.480 -0.257
C 1.365 -0.117 -1.102
C 2.689 0.117 -0.530
O 2.395 -1.100 -1.225
H -0.347 0.348 2.373
H -2.861 0.982 0.728
H -0.981 1.195 -1.042
H -1.608 -1.750 -0.391
H -1.046 -1.079 -1.996
H 0.460 -0.922 0.695
H 1.122 0.378 -2.038
H 3.388 0.773 -1.032
H 2.824 0.006 0.539

Cl/C=C/[C@@H]1C[C@H]1Cc1ccccc1

conformer	shape	ΔE (eV)
1	C2-C3-C4-C5 -148°; C5-C6-C7-C8 161°; C6-C7-C8-C9 -52°	0.000
2	C2-C3-C4-C5 -147°; C5-C6-C7-C8 -88°; C6-C7-C8-C9 -94°	0.000
3	C2-C3-C4-C5 103°; C5-C6-C7-C8 155°; C6-C7-C8-C9 85°	0.027
4	C2-C3-C4-C5 -22°; C5-C6-C7-C8 152°; C6-C7-C8-C9 -98°	0.029
5	C2-C3-C4-C5 -22°; C5-C6-C7-C8 -86°; C6-C7-C8-C9 -91°	0.040